Geometry and vibrations (computed, isolated molecules, Å, at the energy minimum)

**CCOC[C@@H]1CC[C@H](SC)O1, C8H16O2S**

27
CCOC[C@@H]1CC[C@H](SC)O1
C 4.171 -0.622 0.812
C 2.971 0.247 0.531
O 1.803 -0.514 0.766
C 0.631 0.227 0.513
C -0.555 -0.671 0.818
C -0.708 -1.823 -0.162
C -1.474 -1.172 -1.314
C -2.277 -0.062 -0.622
S -2.137 1.468 -1.575
C -3.197 2.514 -0.563
O -1.774 0.064 0.700
H 4.164 -1.496 0.164
H 5.090 -0.065 0.635
H 4.162 -0.959 1.846
H 2.969 1.132 1.177
H 2.978 0.598 -0.508
H 0.602 0.568 -0.529
H 0.583 1.115 1.154
H -0.481 -1.007 1.851
H 0.252 -2.235 -0.461
H -1.302 -2.612 0.297
H -0.786 -0.740 -2.042
H -2.124 -1.864 -1.842
H -3.338 -0.298 -0.533
H -2.800 2.584 0.445
H -3.209 3.501 -1.019
H -4.212 2.122 -0.538

Frequencies (harmonic, cm-1): 38, 45, 66, 89, 121, 130, 154, 160, 213, 250, 294, 321, 331, 387, 455, 502, 615, 733, 740, 769, 824, 847, 893, 910, 944, 954, 979, 981, 995, 1037, 1062, 1084, 1102, 1132, 1160, 1176, 1186, 1209, 1236, 1256, 1282, 1307, 1324, 1335, 1344, 1352, 1358, 1375, 1400, 1420, 1458, 1474, 1492, 1493, 1494, 1507, 1509, 1522, 1537, 2984, 2995, 3018, 3035, 3047, 3050, 3061, 3064, 3072, 3093, 3126, 3130, 3135, 3137, 3138, 3153
Zero-point energy: 6.422 eV
Entropy at 298.15 K (vibrations below 60 cm^-1 counted as 60): 478.0 J/(mol K)
Rotational constants (GHz): 1.752, 0.451, 0.410

**C=C[C@@H]1[C@@H]2CCO[C@H]2OC[C@H]1C(=O)c1cccc(C(F)F)c1, C17H18F2O3**

40
C=C[C@@H]1[C@@H]2CCO[C@H]2OC[C@H]1C(=O)c1cccc(C(F)F)c1
C -3.084 -1.954 2.025
C -2.634 -1.130 1.080
C -1.472 -0.202 1.273
C -1.838 1.276 1.146
C -3.026 1.903 1.851
C -3.123 3.220 1.067
O -2.592 2.964 -0.250
C -2.155 1.639 -0.285
O -1.020 1.509 -1.098
C -0.695 0.130 -1.155
C -0.359 -0.470 0.228
C 0.994 0.031 0.716
O 1.113 0.662 1.746
C 2.207 -0.265 -0.112
C 3.319 0.562 0.048
C 4.471 0.338 -0.693
C 4.529 -0.725 -1.588
C 3.426 -1.559 -1.744
C 3.509 -2.730 -2.679
F 4.209 -2.396 -3.795
F 2.268 -3.114 -3.078
C 2.266 -1.329 -1.013
H -3.922 -2.613 1.846
H -2.623 -1.989 3.003
H -3.129 -1.128 0.114
H -1.052 -0.380 2.264
H -0.947 1.854 1.397
H -2.871 2.069 2.915
H -3.926 1.300 1.720
H -4.144 3.581 0.961
H -2.517 4.001 1.528
H -2.947 0.999 -0.708
H 0.151 0.044 -1.831
H -1.534 -0.428 -1.587
H -0.267 -1.551 0.084
H 3.258 1.378 0.753
H 5.323 0.992 -0.578
H 5.420 -0.899 -2.173
H 3.994 -3.603 -2.241
H 1.420 -1.985 -1.155

Frequencies (harmonic, cm-1): 20, 26, 29, 55, 65, 85, 96, 127, 130, 154, 177, 194, 202, 236, 280, 306, 324, 352, 359, 390, 416, 428, 449, 468, 500, 527, 532, 554, 585, 647, 661, 668, 696, 711, 744, 752, 826, 840, 849, 872, 886, 908, 938, 941, 945, 964, 966, 998, 1005, 1012, 1016, 1022, 1036, 1048, 1065, 1097, 1110, 1118, 1135, 1140, 1146, 1159, 1171, 1185, 1190, 1213, 1217, 1240, 1252, 1268, 1290, 1300, 1308, 1312, 1320, 1330, 1349, 1352, 1382, 1384, 1390, 1397, 1400, 1409, 1427, 1439, 1468, 1468, 1504, 1507, 1523, 1536, 1636, 1658, 1689, 1740, 2919, 3000, 3033, 3052, 3055, 3065, 3069, 3087, 3104, 3124, 3130, 3140, 3149, 3194, 3206, 3210, 3215, 3236
Zero-point energy: 8.817 eV
Entropy at 298.15 K (vibrations below 60 cm^-1 counted as 60): 600.4 J/(mol K)
Rotational constants (GHz): 0.539, 0.142, 0.134